Computed conformers (gas phase, atoms numbered as in the SMILES, hydrogens last, from a machine-learned potential, ±0.1 kcal/mol)

**C=C[C@H](S/C=C\c1ccncc1)C(=C)C**

conformer,shape,ΔE (kcal/mol)
1,C1-C2-C3-S4 0°; C2-C3-S4-C5 -71°; C3-S4-C5-C6 -175°; C5-C6-C7-C8 -11°; C2-C3-C13-C14 21°,0.00
2,C1-C2-C3-S4 -118°; C2-C3-S4-C5 -73°; C3-S4-C5-C6 168°; C5-C6-C7-C8 -165°; C2-C3-C13-C14 2°,0.19
3,C1-C2-C3-S4 142°; C2-C3-S4-C5 172°; C3-S4-C5-C6 -170°; C5-C6-C7-C8 -17°; C2-C3-C13-C14 -113°,0.27
4,C1-C2-C3-S4 2°; C2-C3-S4-C5 175°; C3-S4-C5-C6 -172°; C5-C6-C7-C8 -14°; C2-C3-C13-C14 -118°,0.30
5,C1-C2-C3-S4 4°; C2-C3-S4-C5 172°; C3-S4-C5-C6 -168°; C5-C6-C7-C8 162°; C2-C3-C13-C14 -120°,0.33

**C=C[C@H](S/C=C/c1ccncc1)C(=O)OC**

conformer,shape,ΔE (kcal/mol)
1,C1-C2-C3-S4 -111°; C2-C3-S4-C5 -57°; C3-S4-C5-C6 150°; C5-C6-C7-C8 -7°; C2-C3-C13-O14 41°,0.00
2,C1-C2-C3-S4 -116°; C2-C3-S4-C5 174°; C3-S4-C5-C6 -167°; C5-C6-C7-C8 6°; C2-C3-C13-O14 -148°,0.80
3,C1-C2-C3-S4 -104°; C2-C3-S4-C5 179°; C3-S4-C5-C6 146°; C5-C6-C7-C8 -13°; C2-C3-C13-O14 32°,1.02

**C=C[C@H](S/C=C/c1ccncc1)[S@@](C)=O**

conformer,shape,ΔE (kcal/mol)
1,C1-C2-C3-S4 -146°; C2-C3-S4-C5 163°; C3-S4-C5-C6 -152°; C5-C6-C7-C8 -172°; C2-C3-S13-C14 62°,0.00
2,C1-C2-C3-S4 -117°; C2-C3-S4-C5 -53°; C3-S4-C5-C6 148°; C5-C6-C7-C8 175°; C2-C3-S13-C14 -59°,0.25
3,C1-C2-C3-S4 92°; C2-C3-S4-C5 -57°; C3-S4-C5-C6 146°; C5-C6-C7-C8 170°; C2-C3-S13-C14 -54°,1.81
4,C1-C2-C3-S4 -118°; C2-C3-S4-C5 173°; C3-S4-C5-C6 146°; C5-C6-C7-C8 -17°; C2-C3-S13-C14 -68°,2.28

**C=C[C@H](S/C=C\c1ccncc1)[S@@](C)=O**

conformer,shape,ΔE (kcal/mol)
1,C1-C2-C3-S4 -1°; C2-C3-S4-C5 159°; C3-S4-C5-C6 -159°; C5-C6-C7-C8 -28°; C2-C3-S13-C14 70°,0.00
2,C1-C2-C3-S4 -146°; C2-C3-S4-C5 167°; C3-S4-C5-C6 171°; C5-C6-C7-C8 -156°; C2-C3-S13-C14 63°,0.05
3,C1-C2-C3-S4 -116°; C2-C3-S4-C5 -55°; C3-S4-C5-C6 156°; C5-C6-C7-C8 -151°; C2-C3-S13-C14 -61°,0.31
4,C1-C2-C3-S4 -117°; C2-C3-S4-C5 -62°; C3-S4-C5-C6 -179°; C5-C6-C7-C8 -16°; C2-C3-S13-C14 -66°,0.70
5,C1-C2-C3-S4 -116°; C2-C3-S4-C5 179°; C3-S4-C5-C6 136°; C5-C6-C7-C8 142°; C2-C3-S13-C14 -59°,1.74

**C=C[C@H](S/C=C/c1ccncc1)c1ccncc1**

conformer,shape,ΔE (kcal/mol)
1,C1-C2-C3-S4 -114°; C2-C3-S4-C5 61°; C3-S4-C5-C6 157°; C5-C6-C7-C8 2°; C2-C3-C13-C14 -116°,0.00
2,C1-C2-C3-S4 126°; C2-C3-S4-C5 174°; C3-S4-C5-C6 -149°; C5-C6-C7-C8 14°; C2-C3-C13-C14 -109°,0.26
3,C1-C2-C3-S4 125°; C2-C3-S4-C5 172°; C3-S4-C5-C6 -147°; C5-C6-C7-C8 -166°; C2-C3-C13-C14 -108°,0.26
4,C1-C2-C3-S4 -119°; C2-C3-S4-C5 -72°; C3-S4-C5-C6 145°; C5-C6-C7-C8 165°; C2-C3-C13-C14 -178°,0.62
5,C1-C2-C3-S4 7°; C2-C3-S4-C5 -177°; C3-S4-C5-C6 -147°; C5-C6-C7-C8 7°; C2-C3-C13-C14 58°,0.83

**C=C[C@H](S/C=C\c1ccncc1)c1ccncc1**

conformer,shape,ΔE (kcal/mol)
1,C1-C2-C3-S4 -118°; C2-C3-S4-C5 61°; C3-S4-C5-C6 -174°; C5-C6-C7-C8 162°; C2-C3-C13-C14 -118°,0.00
2,C1-C2-C3-S4 -109°; C2-C3-S4-C5 -175°; C3-S4-C5-C6 169°; C5-C6-C7-C8 -161°; C2-C3-C13-C14 -111°,0.37
3,C1-C2-C3-S4 -110°; C2-C3-S4-C5 -163°; C3-S4-C5-C6 -41°; C5-C6-C7-C8 149°; C2-C3-C13-C14 70°,0.99
4,C1-C2-C3-S4 -7°; C2-C3-S4-C5 -70°; C3-S4-C5-C6 -98°; C5-C6-C7-C8 -42°; C2-C3-C13-C14 -154°,1.56